Computed bond dissociation enthalpies (gas phase, 298.15 K, ±2 kJ/mol)

CC(=O)c1ncc(Cl)cn1

bond	radicals formed	bond dissociation enthalpy (kJ/mol)
C-C	methyl radical, [CH3] + O=[C]c1ncc(Cl)cn1	363.0
C-C	acetyl radical, C[C]=O + Clc1cn[c]nc1	383.5
C-H	[CH2]C(=O)c1ncc(Cl)cn1 + hydrogen atom, [H]	399.5
C-Cl	CC(=O)c1nc[c]cn1 + chlorine atom, [Cl]	404.9
C-H	CC(=O)c1n[c]c(Cl)cn1 + hydrogen atom, [H]	449.8

CC(=O)c1ncc(N(C)C)cn1

bond	radicals formed	bond dissociation enthalpy (kJ/mol)
C-N	C[N]c1cnc(C(C)=O)nc1 + methyl radical, [CH3]	301.9
C-C	methyl radical, [CH3] + CN(C)c1cnc([C]=O)nc1	363.2
C-H	[CH2]N(C)c1cnc(C(C)=O)nc1 + hydrogen atom, [H]	379.7
C-C	acetyl radical, C[C]=O + CN(C)c1cn[c]nc1	390.5
C-H	[CH2]C(=O)c1ncc(N(C)C)cn1 + hydrogen atom, [H]	399.9
C-N	CC(=O)c1nc[c]cn1 + C[N]C	409.1
C-H	CC(=O)c1n[c]c(N(C)C)cn1 + hydrogen atom, [H]	432.2

CC(=O)c1ncc(S(C)(=O)=O)cn1

bond	radicals formed	bond dissociation enthalpy (kJ/mol)
C-S	CC(=O)c1ncc([S](=O)=O)cn1 + methyl radical, [CH3]	305.0
C-S	CC(=O)c1nc[c]cn1 + C[S](=O)=O	338.6
C-C	methyl radical, [CH3] + CS(=O)(=O)c1cnc([C]=O)nc1	360.2
C-C	acetyl radical, C[C]=O + CS(=O)(=O)c1cn[c]nc1	379.6
C-H	[CH2]C(=O)c1ncc(S(C)(=O)=O)cn1 + hydrogen atom, [H]	398.8
C-H	[CH2]S(=O)(=O)c1cnc(C(C)=O)nc1 + hydrogen atom, [H]	437.1
C-H	CC(=O)c1n[c]c(S(C)(=O)=O)cn1 + hydrogen atom, [H]	448.9

CC(=O)c1ncc(S)cn1

bond	radicals formed	bond dissociation enthalpy (kJ/mol)
S-H	CC(=O)c1ncc([S])cn1 + hydrogen atom, [H]	342.2
C-C	methyl radical, [CH3] + O=[C]c1ncc(S)cn1	363.8
C-S	CC(=O)c1nc[c]cn1 + sulfanyl radical, [SH]	372.4
C-C	acetyl radical, C[C]=O + Sc1cn[c]nc1	385.0
C-H	[CH2]C(=O)c1ncc(S)cn1 + hydrogen atom, [H]	399.6
C-H	CC(=O)c1n[c]c(S)cn1 + hydrogen atom, [H]	443.2

CC(C)(C)c1cnc(-c2ccccc2)nc1

bond	radicals formed	bond dissociation enthalpy (kJ/mol)
C-C	methyl radical, [CH3] + C[C](C)c1cnc(-c2ccccc2)nc1	314.9
C-C	tert-butyl radical, C[C](C)C + [c]1cnc(-c2ccccc2)nc1	423.3
C-H	[CH2]C(C)(C)c1cnc(-c2ccccc2)nc1 + hydrogen atom, [H]	427.9
C-H	CC(C)(C)c1[c]nc(-c2ccccc2)nc1 + hydrogen atom, [H]	436.4
C-H	CC(C)(C)c1cnc(-c2c[c]ccc2)nc1 + hydrogen atom, [H]	471.0
C-H	CC(C)(C)c1cnc(-c2cc[c]cc2)nc1 + hydrogen atom, [H]	471.5
C-H	CC(C)(C)c1cnc(-c2[c]cccc2)nc1 + hydrogen atom, [H]	476.2
C-C	CC(C)(C)c1cn[c]nc1 + phenyl radical, [c]1ccccc1	492.9

CC(C)(C)c1cnc(Br)nc1

bond	radicals formed	bond dissociation enthalpy (kJ/mol)
C-C	methyl radical, [CH3] + C[C](C)c1cnc(Br)nc1	319.3
C-Br	CC(C)(C)c1cn[c]nc1 + bromine atom, [Br]	326.9
C-C	tert-butyl radical, C[C](C)C + Brc1nc[c]cn1	425.9
C-H	[CH2]C(C)(C)c1cnc(Br)nc1 + hydrogen atom, [H]	429.0
C-H	CC(C)(C)c1[c]nc(Br)nc1 + hydrogen atom, [H]	442.5

CC(C)(C)c1cnc(C#N)nc1

bond	radicals formed	bond dissociation enthalpy (kJ/mol)
C-C	methyl radical, [CH3] + C[C](C)c1cnc(C#N)nc1	314.2
C-C	tert-butyl radical, C[C](C)C + N#Cc1nc[c]cn1	427.7
C-H	[CH2]C(C)(C)c1cnc(C#N)nc1 + hydrogen atom, [H]	428.3
C-H	CC(C)(C)c1[c]nc(C#N)nc1 + hydrogen atom, [H]	446.3
C-C	CC(C)(C)c1cn[c]nc1 + [C]#N	526.6

CC(C)(C)c1cnc(C(N)=O)nc1

bond	radicals formed	bond dissociation enthalpy (kJ/mol)
C-C	methyl radical, [CH3] + C[C](C)c1cnc(C(N)=O)nc1	316.7
C-C	CC(C)(C)c1cn[c]nc1 + N[C]=O	405.1
C-C	tert-butyl radical, C[C](C)C + NC(=O)c1nc[c]cn1	424.9
C-N	CC(C)(C)c1cnc([C]=O)nc1 + amino radical, [NH2]	427.4
C-H	[CH2]C(C)(C)c1cnc(C(N)=O)nc1 + hydrogen atom, [H]	429.2
C-H	CC(C)(C)c1[c]nc(C(N)=O)nc1 + hydrogen atom, [H]	438.7
N-H	CC(C)(C)c1cnc(C([NH])=O)nc1 + hydrogen atom, [H]	482.0